Computed geometry and vibrations (isolated molecules, Å, at the energy minimum):

**Fc1ccc(COCCc2ccccc2)cc1, C15H15FO**

Vibrational wavenumbers, cm⁻¹: 19, 34, 49, 52, 73, 139, 186, 193, 243, 302, 332, 356, 363, 410, 420, 424, 458, 500, 511, 563, 608, 629, 644, 710, 711, 764, 769, 784, 830, 840, 856, 857, 860, 924, 953, 983, 987, 989, 1004, 1013, 1022, 1032, 1050, 1055, 1070, 1112, 1113, 1154, 1172, 1175, 1199, 1223, 1230, 1234, 1262, 1270, 1299, 1319, 1328, 1337, 1361, 1373, 1391, 1423, 1450, 1482, 1489, 1499, 1519, 1534, 1551, 1633, 1645, 1654, 1659, 2990, 2998, 3034, 3049, 3086, 3100, 3165, 3174, 3177, 3185, 3194, 3195, 3204, 3214, 3216
Zero-point energy: 692 kJ/mol
Entropy at 298.15 K (vibrations below 60 cm^-1 counted as 60): 508.4 J/(mol K)
Rotational constants (GHz): 0.652, 0.358, 0.264

32
Fc1ccc(COCCc2ccccc2)cc1 C15H15FO
O 2.1812 -0.1874 0.0454
H -0.9609 0.5948 -4.7127
C -1.4422 1.3941 -1.4519
H -2.8168 1.3431 2.9279
C 1.3110 -1.8210 1.5338
C 0.8238 0.6249 -1.8074
H -1.3325 -2.2163 1.0686
H 0.0319 1.2279 0.0933
H -3.2212 -0.7537 1.6728
H 1.3011 0.0537 -3.8190
C -1.9888 0.7013 2.6610
C 0.5368 0.4396 -3.1566
H -2.2291 1.7523 -0.8047
C -0.7222 0.7366 -3.6694
C 1.7026 -1.5178 0.0985
C -2.2155 -0.4771 1.9578
C -1.6878 1.2081 -2.8007
H 2.1747 -1.6521 2.1775
C -1.1490 -1.3027 1.6208
C -0.1760 1.1032 -0.9607
H 2.7290 -0.3486 -1.9447
C 0.3722 0.2152 2.6852
H -0.5068 1.9574 3.5752
F -2.9127 1.4854 -3.2817
C -0.6911 1.0441 3.0266
C 2.2034 0.3338 -1.2664
H 2.4838 -2.2053 -0.2459
H 1.0469 -2.8780 1.6015
H 0.8306 -1.6343 -0.5535
H 2.7846 1.2533 -1.2030
C 0.1563 -0.9663 1.9778
H 1.3827 0.4917 2.9547

**O=[N+]([O-])C[C@]12CCN[C@H]1COCC2, C8H14N2O3**

Vibrational wavenumbers, cm⁻¹: 26, 80, 105, 140, 174, 184, 222, 277, 331, 373, 415, 443, 489, 518, 563, 674, 683, 705, 724, 779, 805, 836, 859, 905, 920, 935, 958, 979, 1010, 1029, 1055, 1058, 1087, 1114, 1140, 1171, 1187, 1197, 1242, 1252, 1268, 1275, 1304, 1318, 1331, 1354, 1355, 1368, 1377, 1390, 1403, 1413, 1423, 1479, 1485, 1486, 1497, 1499, 1516, 1533, 1607, 2986, 2995, 3000, 3050, 3052, 3058, 3089, 3095, 3096, 3110, 3114, 3117, 3165, 3536
Zero-point energy: 609 kJ/mol
Entropy at 298.15 K (vibrations below 60 cm^-1 counted as 60): 438.5 J/(mol K)
Rotational constants (GHz): 1.256, 0.690, 0.534

27
O=[N+]([O-])C[C@]12CCN[C@H]1COCC2 C8H14N2O3
H -1.8295 -1.5473 1.0867
H 2.7328 0.7419 0.8369
N -0.9849 0.6214 -2.5539
H 1.7700 1.0718 -1.3353
C -0.9181 -1.2200 1.6029
N 1.5042 -0.9156 1.3050
C 2.3837 -0.1809 0.3737
H -0.5019 -1.3264 -2.0218
O -1.1411 0.0278 2.2280
H -1.7212 1.9171 1.8302
H 1.3131 -0.3413 2.1151
C -1.4862 1.0158 1.2694
H 0.5065 1.6519 0.8759
H -1.8730 -0.5926 -1.1343
H 3.2629 -0.7762 0.1322
C -0.3392 1.2635 0.3058
H 0.2898 -2.1157 0.0897
C -0.8661 -0.4389 -1.5110
H -2.3913 0.7055 0.7328
C 0.2374 -1.1584 0.6226
O -0.1212 0.6616 -3.4163
H -0.6180 2.0334 -0.4155
H -0.6978 -1.9322 2.3957
C 1.5523 0.1007 -0.8931
H 1.7504 -0.6554 -1.6538
C 0.1043 -0.0180 -0.4132
O -1.9179 1.4064 -2.4541

**O=[N+]([O-])C[C@]12CCN[C@@H]1COCC2, C8H14N2O3**

Vibrational wavenumbers, cm⁻¹: 19, 86, 132, 165, 192, 212, 243, 299, 344, 366, 434, 452, 486, 504, 540, 610, 634, 656, 740, 813, 813, 846, 872, 904, 934, 946, 957, 987, 990, 1026, 1056, 1071, 1098, 1132, 1159, 1165, 1185, 1191, 1225, 1238, 1249, 1271, 1286, 1314, 1334, 1342, 1352, 1363, 1377, 1390, 1401, 1416, 1430, 1444, 1485, 1488, 1504, 1517, 1524, 1538, 1602, 2941, 3015, 3016, 3043, 3049, 3064, 3084, 3102, 3103, 3119, 3130, 3135, 3199, 3553
Zero-point energy: 610 kJ/mol
Entropy at 298.15 K (vibrations below 60 cm^-1 counted as 60): 431.9 J/(mol K)
Rotational constants (GHz): 1.086, 0.798, 0.551

27
O=[N+]([O-])C[C@]12CCN[C@@H]1COCC2 C8H14N2O3
O 1.3507 2.2708 0.2351
C -1.1740 -0.0230 -0.8709
C 0.1959 0.4282 1.1777
N -1.2338 -0.7409 -2.1767
H -0.3879 -2.1885 2.4726
C 0.1191 -1.7579 0.3910
H -0.7165 2.2792 0.4921
C -0.8022 -1.6365 1.6278
H 2.3190 1.9857 -1.5006
H -0.2437 -2.4924 -0.3235
C 0.1958 1.9293 0.9871
H 0.2857 2.4535 1.9368
C 1.3643 0.1208 -0.9641
O -1.6601 -1.8870 -2.1787
O -0.8266 -0.1449 -3.1650
N -0.9009 -0.1791 1.9134
C 0.1537 -0.3262 -0.1538
H -2.0177 -0.3694 -0.2853
H 2.2668 -0.2282 -0.4589
C 1.3925 1.6479 -1.0431
H -1.2878 1.0256 -1.1171
H 1.1763 0.1887 1.6180
H -1.7949 -2.0376 1.4255
H 0.5645 2.0116 -1.6605
H 1.1287 -2.0394 0.6904
H 1.3663 -0.2911 -1.9738
H -0.8331 0.0011 2.9046

**CC[C@H]1N[C@H](CC(=O)n2ccnn2)COC[C@H]1[Si](C)(C)C, C14H26N4O2Si**

Vibrational wavenumbers, cm⁻¹: 4, 18, 27, 52, 62, 87, 100, 113, 128, 149, 158, 160, 164, 170, 179, 188, 191, 207, 218, 236, 248, 251, 282, 297, 313, 320, 392, 404, 429, 456, 509, 517, 559, 577, 628, 638, 676, 677, 697, 700, 706, 732, 742, 765, 774, 794, 808, 836, 847, 860, 862, 885, 896, 903, 918, 945, 953, 962, 995, 1005, 1019, 1051, 1061, 1070, 1097, 1099, 1113, 1133, 1144, 1164, 1180, 1189, 1209, 1230, 1249, 1270, 1288, 1289, 1292, 1296, 1301, 1310, 1312, 1331, 1350, 1354, 1360, 1379, 1397, 1411, 1418, 1423, 1430, 1459, 1460, 1460, 1461, 1472, 1472, 1477, 1478, 1498, 1500, 1508, 1513, 1517, 1520, 1537, 1805, 2976, 2994, 3007, 3020, 3024, 3024, 3027, 3027, 3027, 3038, 3079, 3081, 3084, 3087, 3104, 3106, 3106, 3108, 3108, 3110, 3113, 3116, 3143, 3284, 3307, 3501
Zero-point energy: 1049 kJ/mol
Entropy at 298.15 K (vibrations below 60 cm^-1 counted as 60): 672.4 J/(mol K)
Rotational constants (GHz): 0.631, 0.136, 0.125

47
CC[C@H]1N[C@H](CC(=O)n2ccnn2)COC[C@H]1[Si](C)(C)C C14H26N4O2Si
H -4.2277 -2.5471 5.1377
H -0.3095 1.0062 -4.4332
C 0.9890 0.3833 -1.3663
H 3.7130 0.8242 -3.0789
H -1.5056 2.7026 1.0912
C 2.8358 0.9610 -3.7133
H 0.2431 2.6616 -4.6532
H 2.2932 3.9355 -2.7118
Si 1.3944 1.6380 -2.7320
H 0.3341 -3.0597 0.3994
C -3.2851 -2.3391 4.6671
C -0.0378 1.9199 -3.9031
H -3.0089 1.9043 0.6381
N -1.3615 -2.3795 3.7158
C 0.1345 -1.1020 1.2438
C -2.3340 -3.1962 4.2013
H -2.2436 -4.2648 4.1633
H 3.1109 1.6424 -4.5202
C -0.1428 -2.7700 3.0871
N -2.8652 -1.0515 4.4500
H 2.5968 -0.0035 -4.1639
N -1.7089 -1.0758 3.8770
C 0.3252 -0.8497 -1.9758
C 1.8906 3.2628 -1.9527
H -0.5277 -0.5673 -2.5937
H 1.9806 0.0970 -0.9964
O -0.2194 -1.7898 -1.0566
H 1.0446 3.7656 -1.4821
C 0.5409 -2.0295 0.1059
H 1.0483 -1.3574 -2.6249
H 0.6944 -0.8351 3.3052
H 0.3737 0.7925 1.8734
H 0.6458 1.9763 0.0222
H 1.6159 -1.9394 -0.0803
H -0.9282 2.2883 -3.3930
H 2.6606 3.1198 -1.1926
H -0.9634 -1.1183 1.2855
C 0.2581 0.9674 -0.1464
H -1.8945 1.1056 1.7337
H -1.6900 0.1207 -0.5558
C -1.2556 1.0989 -0.3474
H -1.4254 1.7100 -1.2377
N 0.6625 0.2430 1.0721
H 1.7064 -2.0071 2.4353
O 0.1040 -3.9423 2.9879
C 0.6915 -1.6390 2.5724
C -1.9533 1.7373 0.8463

**CC[C@H]1N[C@@H](CC(=O)n2ccnn2)COC[C@H]1[Si](C)(C)C, C14H26N4O2Si**

Vibrational wavenumbers, cm⁻¹: 24, 32, 45, 52, 69, 90, 114, 120, 142, 154, 170, 176, 179, 194, 195, 203, 212, 216, 227, 233, 248, 254, 277, 297, 336, 365, 382, 405, 441, 477, 510, 516, 549, 588, 613, 628, 656, 672, 676, 694, 700, 707, 744, 764, 769, 779, 792, 808, 853, 860, 871, 894, 895, 908, 923, 934, 954, 975, 999, 1004, 1038, 1053, 1061, 1075, 1082, 1094, 1112, 1134, 1149, 1170, 1180, 1190, 1208, 1223, 1256, 1276, 1289, 1289, 1291, 1297, 1297, 1300, 1309, 1341, 1345, 1352, 1362, 1378, 1383, 1408, 1417, 1428, 1432, 1460, 1460, 1462, 1463, 1471, 1474, 1478, 1484, 1490, 1501, 1505, 1508, 1514, 1518, 1536, 1808, 2973, 2985, 3009, 3021, 3025, 3026, 3027, 3037, 3039, 3047, 3076, 3077, 3079, 3086, 3097, 3101, 3104, 3107, 3108, 3113, 3125, 3128, 3141, 3283, 3309, 3522
Zero-point energy: 1050 kJ/mol
Entropy at 298.15 K (vibrations below 60 cm^-1 counted as 60): 660.9 J/(mol K)
Rotational constants (GHz): 0.394, 0.204, 0.178

47
CC[C@H]1N[C@@H](CC(=O)n2ccnn2)COC[C@H]1[Si](C)(C)C C14H26N4O2Si
Si -2.1179 1.1124 -0.6799
H -0.1067 -2.6660 -0.1199
C 3.5304 -1.0484 0.4917
C 3.7268 -1.7431 -1.8856
C -0.5356 -0.8429 0.8702
H 1.6991 1.0244 3.5989
C -3.3532 0.0757 -1.6287
O -0.2048 0.9977 2.9361
H 4.0561 -2.7369 -1.6509
C -0.6550 1.4997 -1.7825
H 3.7408 0.1078 2.2329
H -0.1304 0.6062 -2.1247
H -3.6975 0.6462 -2.4941
H -3.0756 -1.9589 0.2200
H -1.8549 1.9789 2.3024
H 1.4162 1.9777 2.1309
H -0.5058 -1.3070 1.8601
C -2.9842 2.7184 -0.2528
H -2.1678 -3.0814 1.2277
H -2.4548 -0.0868 1.4276
H 3.1788 1.0355 0.8215
H -0.4402 2.1684 1.2751
H -4.2292 -0.1534 -1.0196
H 1.6014 -1.0464 2.3922
H 0.8766 0.3631 -0.0549
C 1.6379 -0.1390 1.7843
H 0.0772 2.1444 -1.2916
H -0.9630 -1.5285 -1.1299
N 3.4763 -0.8280 -0.9141
H -2.4415 -3.4426 -0.4743
C -1.0184 1.4406 1.8577
C -0.9215 -1.9405 -0.1183
H -2.9415 -0.8641 -1.9928
H 3.5190 -1.4181 -4.0621
N 0.8371 -0.4071 0.6020
C 3.0921 0.0935 1.3588
C 3.4548 -1.0801 -3.0449
N 3.0504 0.1938 -2.7406
H -1.0020 2.0321 -2.6704
O 3.8978 -2.1195 0.8933
H -2.3201 3.4399 0.2237
H -3.8290 2.5475 0.4169
C -1.5519 0.3159 0.9543
C -2.2274 -2.6409 0.2314
N 3.0607 0.3432 -1.4573
C 1.1738 1.0362 2.6424
H -3.3735 3.1800 -1.1622

**CC[C@]1(S)SCCCC[C@H](CCO)[C@H]1C(C)=O, C13H24O2S2**

Vibrational wavenumbers, cm⁻¹: 28, 60, 63, 72, 90, 99, 111, 145, 156, 168, 192, 204, 207, 220, 240, 246, 258, 300, 304, 311, 314, 330, 340, 364, 397, 414, 434, 496, 519, 543, 554, 637, 651, 675, 721, 760, 792, 804, 827, 850, 886, 906, 917, 943, 960, 969, 983, 999, 1021, 1038, 1062, 1071, 1102, 1109, 1119, 1130, 1137, 1142, 1145, 1170, 1191, 1205, 1247, 1260, 1265, 1290, 1296, 1315, 1325, 1344, 1355, 1373, 1376, 1382, 1384, 1391, 1397, 1408, 1414, 1424, 1436, 1462, 1471, 1480, 1484, 1485, 1487, 1498, 1499, 1508, 1517, 1530, 1760, 2692, 3008, 3011, 3012, 3019, 3024, 3026, 3040, 3041, 3050, 3052, 3054, 3066, 3071, 3076, 3079, 3081, 3092, 3095, 3118, 3124, 3138, 3163, 3795
Zero-point energy: 932 kJ/mol
Entropy at 298.15 K (vibrations below 60 cm^-1 counted as 60): 602.4 J/(mol K)
Rotational constants (GHz): 0.421, 0.357, 0.317

41
CC[C@]1(S)SCCCC[C@H](CCO)[C@H]1C(C)=O C13H24O2S2
O 1.9517 2.6996 -1.7839
H 2.3311 -1.7817 -1.2681
C -0.9226 1.7937 2.1863
C 0.8151 2.3729 -2.5664
H 2.4808 1.9032 -1.6787
S 2.6445 -0.8190 -0.3906
H -2.7163 2.3125 1.1435
C 1.0974 -0.9872 0.5833
H 0.7097 1.3549 -0.1627
C -0.1651 -0.5670 -0.1980
H 0.0976 3.1754 -2.3985
H -0.2113 2.5797 1.9231
H 1.0669 2.3761 -3.6309
C -1.3685 1.7102 -0.3772
H -2.4080 0.6053 1.1769
S 1.4580 0.2054 1.9351
C 0.2311 1.0173 -2.1995
H -2.5362 -2.1406 -0.8788
C -0.1514 0.5660 2.6903
H -2.4652 -0.5633 -1.6457
H -0.9830 -0.6414 0.5231
C -0.1150 0.8984 -0.7118
H -0.6528 0.8376 -2.8208
C -1.9183 1.5746 1.0421
H -2.1760 -2.0385 -2.6142
O 0.2329 -2.2188 -1.9199
H 0.6964 -3.0702 0.3078
H 0.9644 0.2549 -2.4671
C 2.0639 -2.9740 1.9556
C -0.5570 -1.5211 -1.3188
H 1.7934 -3.9595 2.3327
H -1.4891 2.1648 3.0434
H 2.3048 -2.3348 2.8021
C 0.9106 -2.4049 1.1455
H -2.1717 1.4726 -1.0821
H 0.0078 -2.3779 1.7660
H 0.1195 0.7303 3.7334
H -1.1272 2.7621 -0.5472
H -0.7732 -0.3313 2.6776
H 2.9577 -3.0766 1.3443
C -2.0273 -1.5597 -1.6510